Bond strengths, calculated (isolated molecules, 298.15 K, some bonds left out, from a machine-learned potential, ±0.4 kcal/mol)

CCC(O)=CN(C)C

bond: radicals formed, bond dissociation enthalpy (kcal/mol)
C-O: CC[C]=CN(C)C + [OH], 110.5
C-H: CCC(O)=[C]N(C)C + [H], 106.6
C-C: [CH2]C + CN(C)C=[C]O, 105.6
C-H: [CH2]CC(O)=CN(C)C + [H], 102.0
C-N: [CH]=C(O)CC + C[N]C, 96.2
C-H: [CH2]N(C)C=C(O)CC + [H], 92.6
C-H: C[CH]C(O)=CN(C)C + [H], 86.6
C-C: [CH3] + [CH2]C(O)=CN(C)C, 77.7
O-H: CCC([O])=CN(C)C + [H], 72.8
C-N: CCC(O)=C[N]C + [CH3], 59.1

O=C(O)CP

O-H: [O]C(=O)CP + [H], 109.4
C-O: O=[C]CP + [OH], 108.6
C-H: O=C(O)[CH]P + [H], 91.7
C-C: O=[C]O + [CH2]P, 88.8
P-H: O=C(O)C[PH] + [H], 82.2
C-P: [CH2]C(=O)O + [PH2], 67.3

C1CC2CC2CS1

C-H: [CH]1C2CCSCC12 + [H], 108.7
C-H: C1C[C]2CC2CS1 + [H], 104.5
C-H: C1CC2C[C]2CS1 + [H], 104.2
C-H: [CH]1CSCC2CC12 + [H], 95.1
C-H: [CH]1CC2CC2CS1 + [H], 91.8
C-H: [CH]1SCCC2CC12 + [H], 89.2

CC(=O)N=CBr

C-H: CC(=O)N=[C]Br + [H], 99.0
C-H: [CH2]C(=O)N=CBr + [H], 97.8
C-N: C[C]=O + [N]=CBr, 77.6
C-C: [CH3] + O=[C]N=CBr, 75.3
C-Br: [CH]=NC(C)=O + [Br], 71.7

OOc1ccccc1

C-H: OOc1[c]cccc1 + [H], 114.3
C-H: OOc1cc[c]cc1 + [H], 113.7
C-H: OOc1c[c]ccc1 + [H], 112.6
O-H: [O]Oc1ccccc1 + [H], 85.9
C-O: [O]O + [c]1ccccc1, 83.3
O-O: [OH] + [O]c1ccccc1, 22.7

COOC=CCC(C)C

C-H: COOC=[C]CC(C)C + [H], 110.6
C-C: [CH]=COOC + [CH2]C(C)C, 103.1
C-H: [CH2]C(C)CC=COOC + [H], 101.7
C-H: COOC=CC[C](C)C + [H], 97.4
C-C: C[CH]CC=COOC + [CH3], 89.0
C-H: COOC=C[CH]C(C)C + [H], 85.7
C-O: CO[O] + [CH]=CCC(C)C, 81.2
C-C: [CH2]C=COOC + C[CH]C, 72.5
C-O: [CH3] + CC(C)CC=CO[O], 67.5
O-O: C[O] + CC(C)CC=C[O], 12.6

CSC1C=C1

C-H: CSC1[C]=C1 + [H], 106.4
C-H: CS[C]1C=C1 + [H], 95.6
C-H: [CH2]SC1C=C1 + [H], 93.5
C-S: C[S] + [CH]1C=C1, 74.3
C-S: [CH3] + [S]C1C=C1, 70.3

NCCC=NCC(N)=O

N-H: [NH]C(=O)CN=CCCN + [H], 116.2
C-N: NCCC=NC[C]=O + [NH2], 101.2
N-H: [NH]CCC=NCC(N)=O + [H], 101.0
C-H: NCC[C]=NCC(N)=O + [H], 97.5
C-C: [CH2]CN + [CH]=NCC(N)=O, 92.2
C-H: N[CH]CC=NCC(N)=O + [H], 91.0
C-H: NC[CH]C=NCC(N)=O + [H], 88.6
C-N: [NH2] + [CH2]CC=NCC(N)=O, 85.8
C-H: NCCC=N[CH]C(N)=O + [H], 84.6
C-C: [CH2]N=CCCN + N[C]=O, 76.6
C-N: [N]=CCCN + [CH2]C(N)=O, 72.7
C-C: [CH2]N + [CH2]C=NCC(N)=O, 71.2